Relaxed molecules: calculated positions (bohr); atoms in no particular order

| atom | x (bohr) | y (bohr) | z (bohr) |
| --- | --- | --- | --- |
| H1 | 3.746 | 3.638 | -1.523 |
| H2 | 0.342 | -0.482 | 3.188 |
| H3 | 0.991 | -3.793 | 0.150 |
| H4 | -0.956 | 4.078 | -0.014 |
| H5 | -1.232 | 4.347 | 4.419 |
| C6 | 4.665 | 0.642 | -4.106 |
| H7 | 3.127 | -5.276 | -3.752 |
| O8 | 2.400 | 2.858 | 3.261 |
| C9 | 0.864 | 1.079 | 1.938 |
| C10 | 3.542 | 1.653 | -1.962 |
| C11 | 2.175 | 0.065 | -0.372 |
| H12 | -5.290 | -5.072 | 1.980 |
| C13 | -4.576 | -3.583 | 0.779 |
| C14 | -1.526 | 2.554 | 1.270 |
| N15 | 4.523 | -1.795 | -4.755 |
| H16 | -5.126 | 2.233 | -0.406 |
| C17 | -4.462 | -1.196 | 1.574 |
| C18 | 2.027 | -2.477 | -1.022 |
| H19 | -5.082 | -0.726 | 3.467 |
| O20 | -2.596 | 3.579 | 3.495 |
| C21 | -3.549 | 0.963 | -0.011 |
| H22 | -2.841 | 0.274 | -1.821 |
| C23 | 3.219 | -3.304 | -3.212 |
| H24 | 3.858 | 1.998 | 3.908 |
| H25 | -3.976 | -4.102 | -1.108 |
| H26 | 5.736 | 1.843 | -5.371 |

Bonds of each atom but hydrogen, with their lengths:
C6: C10 2.623, N15 2.526, H26 2.047
O8: C9 2.697, H24 1.812
C9: H2 2.067, O8 2.697, C11 2.843, C14 2.887
C10: H1 2.043, C6 2.623, C11 2.630
C11: C9 2.843, C10 2.630, C18 2.628
C13: H12 2.042, C17 2.518, H25 2.047
C14: H4 2.073, C9 2.887, O20 2.673, C21 2.875
N15: C6 2.526, C23 2.522
C17: C13 2.518, H19 2.047, C21 2.830
C18: H3 2.044, C11 2.628, C23 2.627
O20: H5 1.818, C14 2.673
C21: C14 2.875, H16 2.063, C17 2.830, H22 2.062
C23: H7 2.047, N15 2.522, C18 2.627

Double bond: C13=C17
Aromatic bonds: C6:C10, C6:N15, C10:C11, C11:C18, N15:C23, C18:C23

SMILES: C=CC[C@@H](O)[C@H](O)c1ccncc1

Atoms in the order of the SMILES: C13, C17, C21, C14, O20, C9, O8, C11, C10, C6, N15, C23, C18

| atom | x (bohr) | y (bohr) | z (bohr) |
| --- | --- | --- | --- |
| H1 | -1.099 | -3.507 | -2.091 |
| N2 | 0.489 | 1.425 | 2.533 |
| H3 | -1.534 | -2.964 | 6.282 |
| C4 | 0.016 | -1.687 | 5.860 |
| H5 | 0.895 | 2.589 | 3.970 |
| H6 | 3.626 | -1.259 | -4.562 |
| C7 | -2.433 | 0.922 | -3.307 |
| C8 | 2.623 | 1.125 | -1.558 |
| C9 | 0.603 | 2.430 | -0.054 |
| H10 | -3.422 | 3.461 | -0.416 |
| C11 | -0.091 | -1.012 | 3.091 |
| H12 | 1.781 | -2.682 | 6.220 |
| O13 | -0.619 | -2.582 | 1.487 |
| H14 | -0.083 | -0.045 | 7.093 |
| C15 | -0.521 | -0.821 | -4.464 |
| H16 | 4.543 | 1.340 | -0.884 |
| C17 | -1.948 | 2.340 | -1.289 |
| O18 | -1.173 | -3.376 | -3.914 |
| H19 | 1.145 | 4.408 | 0.191 |
| C20 | 2.118 | -0.294 | -3.572 |
| H21 | -4.318 | 0.862 | -4.100 |
| H22 | -0.602 | -0.677 | -6.518 |

Bonds of each atom but hydrogen, with their lengths:
N2: H5 1.893, C9 2.778, C11 2.566
C4: H3 2.052, C11 2.852, H12 2.058, H14 2.056
C7: C15 2.834, C17 2.514, H21 2.046
C8: C9 2.836, H16 2.046, C20 2.515
C9: N2 2.778, C8 2.836, C17 2.836, H19 2.065
C11: N2 2.566, C4 2.852, O13 2.306
O13: C11 2.306
C15: C7 2.834, O18 2.694, C20 2.835, H22 2.061
C17: C7 2.514, C9 2.836, H10 2.047
O18: H1 1.829, C15 2.694
C20: H6 2.046, C8 2.515, C15 2.835

Double bonds: C7=C17, C8=C20, C11=O13

SMILES: CC(=O)N[C@H]1C=C[C@@H](O)C=C1

Atoms in the order of the SMILES: C4, C11, O13, N2, C9, C8, C20, C15, O18, C7, C17

| atom | x (bohr) | y (bohr) | z (bohr) |
| --- | --- | --- | --- |
| H1 | -1.541 | 4.569 | -0.971 |
| O2 | -2.162 | 4.215 | -5.768 |
| H3 | -3.487 | -1.969 | 1.496 |
| H4 | 2.080 | -0.967 | 4.137 |
| H5 | -1.366 | -6.867 | 4.925 |
| C6 | 4.653 | 2.041 | 0.861 |
| H7 | -1.935 | -1.387 | -3.779 |
| C8 | -2.118 | 2.453 | -4.299 |
| C9 | -2.564 | 2.859 | -1.484 |
| C10 | 0.392 | 0.475 | 0.792 |
| N11 | -1.905 | 0.702 | 0.087 |
| B12 | -0.853 | -3.725 | 3.142 |
| H13 | -4.578 | 3.223 | -1.265 |
| O14 | -3.301 | -3.535 | 2.470 |
| H15 | -1.639 | -0.344 | -6.876 |
| C16 | 1.240 | -1.696 | 2.396 |
| O17 | 2.090 | 2.228 | 0.058 |
| H18 | 5.526 | 0.314 | 0.166 |
| N19 | -1.715 | 0.027 | -5.019 |
| O20 | -0.010 | -5.728 | 4.531 |
| H21 | 2.792 | -2.677 | 1.449 |
| H22 | 4.802 | 2.126 | 2.910 |
| H23 | 5.596 | 3.662 | 0.036 |

Bonds of each atom but hydrogen, with their lengths:
O2: C8 2.294
C6: O17 2.692, H18 2.056, H22 2.056, H23 2.049
C8: O2 2.294, C9 2.879, N19 2.562
C9: H1 2.058, C8 2.879, N11 2.749, H13 2.058
C10: N11 2.413, C16 2.829, O17 2.549
N11: C9 2.749, C10 2.413
B12: O14 2.546, C16 3.009, O20 2.579
O14: H3 1.854, B12 2.546
C16: H4 2.066, C10 2.829, B12 3.009, H21 2.066
O17: C6 2.692, C10 2.549
N19: H7 1.894, C8 2.562, H15 1.895
O20: H5 1.814, B12 2.579

Double bonds: O2=C8, C10=N11

SMILES: CO/C(CB(O)O)=N\CC(N)=O

Atoms in the order of the SMILES: C6, O17, C10, C16, B12, O14, O20, N11, C9, C8, N19, O2

| atom | x (bohr) | y (bohr) | z (bohr) |
| --- | --- | --- | --- |
| B1 | 1.556 | -1.350 | -1.031 |
| H2 | 4.512 | -3.463 | -1.351 |
| C3 | 0.443 | 1.430 | -1.117 |
| B4 | -1.045 | 1.950 | 1.353 |
| O5 | 4.068 | -1.705 | -1.439 |
| H6 | -4.782 | 1.517 | 3.878 |
| H7 | 2.001 | 2.744 | -1.394 |
| H8 | -0.097 | 2.730 | 3.231 |
| S9 | -4.333 | 1.124 | 1.423 |
| O10 | 0.100 | -3.434 | -0.583 |
| H11 | -1.628 | -3.039 | -0.204 |
| H12 | -0.796 | 1.497 | -2.773 |

Bonds of each atom but hydrogen, with their lengths:
B1: C3 2.996, O5 2.570, O10 2.581
C3: B1 2.996, B4 2.930, H7 2.057, H12 2.069
B4: C3 2.930, H8 2.244, S9 3.391
O5: B1 2.570, H2 1.815
S9: B4 3.391, H6 2.526
O10: B1 2.581, H11 1.813

SMILES: OB(O)CBS

Atoms in the order of the SMILES: O10, B1, O5, C3, B4, S9